## Vibrations (calculated, gas phase, harmonic)

### C1CC[C@H]2[C@H](NC1)N[C@@H]1CCC[C@@H]21, C11H20N2

Vibrational wavenumbers, cm⁻¹: 87, 100, 122, 161, 187, 248, 288, 318, 342, 378, 412, 441, 464, 528, 586, 605, 630, 704, 742, 769, 795, 828, 846, 863, 890, 906, 919, 958, 961, 976, 995, 1012, 1027, 1059, 1072, 1096, 1105, 1140, 1146, 1174, 1176, 1186, 1193, 1212, 1226, 1247, 1263, 1265, 1269, 1279, 1305, 1315, 1327, 1330, 1339, 1353, 1369, 1371, 1383, 1390, 1395, 1401, 1413, 1421, 1438, 1483, 1490, 1490, 1493, 1503, 1507, 1510, 1522, 2887, 2933, 3016, 3016, 3023, 3024, 3032, 3047, 3053, 3056, 3063, 3068, 3070, 3081, 3085, 3095, 3107, 3121, 3512, 3531
Zero-point energy: 805 kJ/mol
Entropy at 298.15 K (vibrations below 60 cm^-1 counted as 60): 428.8 J/(mol K)
Rotational constants (GHz): 1.710, 0.544, 0.443

### O=C(O)[C@H]1C[C@@H](C(F)F)Cc2[nH]nnc21, C8H9F2N3O2

Vibrational wavenumbers, cm⁻¹: 54, 64, 83, 111, 140, 169, 216, 234, 276, 303, 362, 397, 412, 494, 508, 533, 598, 606, 666, 682, 716, 718, 769, 787, 826, 867, 910, 959, 968, 1032, 1054, 1080, 1093, 1114, 1143, 1171, 1175, 1208, 1232, 1251, 1270, 1283, 1304, 1316, 1333, 1370, 1377, 1383, 1397, 1421, 1428, 1436, 1487, 1501, 1533, 1654, 1827, 3012, 3037, 3053, 3062, 3103, 3105, 3118, 3530, 3662
Zero-point energy: 478 kJ/mol
Entropy at 298.15 K (vibrations below 60 cm^-1 counted as 60): 465.7 J/(mol K)
Rotational constants (GHz): 0.862, 0.446, 0.313

### CC(C)c1cccc(/C=C/S(C)(=O)=O)c1, C12H16O2S

Vibrational wavenumbers, cm⁻¹: 17, 33, 63, 71, 91, 129, 167, 201, 216, 233, 247, 258, 289, 308, 311, 335, 355, 450, 460, 479, 508, 511, 562, 612, 619, 708, 730, 772, 801, 827, 849, 887, 916, 925, 934, 944, 974, 975, 984, 995, 1009, 1015, 1091, 1109, 1141, 1172, 1173, 1192, 1206, 1228, 1275, 1313, 1330, 1350, 1351, 1352, 1376, 1382, 1404, 1423, 1461, 1462, 1466, 1493, 1498, 1510, 1514, 1531, 1634, 1647, 1673, 3032, 3035, 3037, 3060, 3107, 3112, 3117, 3120, 3161, 3164, 3166, 3175, 3176, 3187, 3198, 3204
Zero-point energy: 673 kJ/mol
Entropy at 298.15 K (vibrations below 60 cm^-1 counted as 60): 527.1 J/(mol K)
Rotational constants (GHz): 1.152, 0.213, 0.195

### CC(C)c1cccc(/C=C\S(C)(=O)=O)c1, C12H16O2S

Vibrational wavenumbers, cm⁻¹: 26, 43, 56, 78, 120, 140, 181, 199, 226, 243, 245, 271, 299, 312, 327, 351, 404, 442, 465, 491, 508, 529, 566, 600, 654, 700, 711, 719, 760, 818, 834, 896, 927, 937, 951, 959, 975, 979, 980, 991, 996, 1016, 1096, 1110, 1140, 1156, 1170, 1188, 1196, 1228, 1265, 1305, 1350, 1351, 1354, 1365, 1384, 1398, 1405, 1424, 1457, 1463, 1475, 1494, 1500, 1512, 1514, 1524, 1624, 1652, 1660, 3030, 3034, 3035, 3061, 3108, 3110, 3113, 3117, 3140, 3166, 3173, 3179, 3180, 3195, 3201, 3207
Zero-point energy: 674 kJ/mol
Entropy at 298.15 K (vibrations below 60 cm^-1 counted as 60): 517.8 J/(mol K)
Rotational constants (GHz): 0.804, 0.390, 0.305